Computed reaction thermochemistry (gas phase, 298.15 K, from a machine-learned potential, ±3 kJ/mol):

reaction: type | heat of reaction (kJ/mol) | Gibbs energy of reaction (kJ/mol) | log10 K
NC(=O)c1cc(Cl)n[nH]1 + chlorine, ClCl → NC(=O)c1[nH]nc(Cl)c1Cl + hydrogen chloride, Cl: chlorination of the aromatic ring | -110.3 | -104.9 | 18.4
NC(=O)c1cc(Cl)n[nH]1 + water, O → ammonia, N + O=C(O)c1cc(Cl)n[nH]1: hydrolysis of the C(=O)-N bond | 9.0 | 12.8 | -2.2
NC(=O)c1cc(Cl)n[nH]1 + methane, C → Cc1cc(Cl)n[nH]1 + formamide, NC=O: exchange of groups with methane | 35.6 | 25.5 | -4.5
NC(=O)c1cc(Cl)n[nH]1 + nitric acid, O[N+](=O)[O-] → NC(=O)c1[nH]nc(Cl)c1[N+](=O)[O-] + water, O: nitration of the aromatic ring with nitric acid | -103.5 | -91.9 | 16.1